**Computed conformers (gas phase, atoms numbered as in the SMILES, hydrogens last, ±0.4 kJ/mol)**

CC#C/C=C\[C@@H](O)C(F)F

| conformer | shape | ΔE (kJ/mol) |
| --- | --- | --- |
| 1 | C4-C5-C6-O7 140°; C5-C6-O7-H17 180°; C5-C6-C8-F9 67° | 0.00 |
| 2 | C4-C5-C6-O7 -26°; C5-C6-O7-H17 40°; C5-C6-C8-F9 58° | 1.78 |
| 3 | C4-C5-C6-O7 121°; C5-C6-O7-H17 56°; C5-C6-C8-F9 59° | 2.46 |
| 4 | C4-C5-C6-O7 118°; C5-C6-O7-H17 -51°; C5-C6-C8-F9 -50° | 2.95 |
| 5 | C4-C5-C6-O7 118°; C5-C6-O7-H17 -60°; C5-C6-C8-F9 174° | 4.67 |

CC#C/C=C\[C@@H](O)CC#N

| conformer | shape | ΔE (kJ/mol) |
| --- | --- | --- |
| 1 | C4-C5-C6-O7 161°; C5-C6-O7-H17 -176°; C5-C6-C8-C9 -178° | 0.00 |
| 2 | C4-C5-C6-O7 161°; C5-C6-O7-H17 -175°; C5-C6-C8-C9 -179° | 0.07 |
| 3 | C4-C5-C6-O7 128°; C5-C6-O7-H17 -56°; C5-C6-C8-C9 66° | 2.94 |
| 4 | C4-C5-C6-O7 121°; C5-C6-O7-H17 -56°; C5-C6-C8-C9 65° | 3.11 |
| 5 | C4-C5-C6-O7 124°; C5-C6-O7-H17 -50°; C5-C6-C8-C9 -55° | 3.53 |

CC#C/C=C/[C@@H](O)CF

| conformer | shape | ΔE (kJ/mol) |
| --- | --- | --- |
| 1 | C4-C5-C6-O7 -4°; C5-C6-O7-H16 174°; C5-C6-C8-F9 178° | 0.00 |
| 2 | C4-C5-C6-O7 116°; C5-C6-O7-H16 68°; C5-C6-C8-F9 -63° | 6.30 |
| 3 | C4-C5-C6-O7 -124°; C5-C6-O7-H16 64°; C5-C6-C8-F9 -65° | 7.59 |
| 4 | C4-C5-C6-O7 -133°; C5-C6-O7-H16 180°; C5-C6-C8-F9 -179° | 8.55 |
| 5 | C4-C5-C6-O7 4°; C5-C6-O7-H16 -162°; C5-C6-C8-F9 63° | 10.35 |

CC#C/C=C\[C@@H](O)CF

| conformer | shape | ΔE (kJ/mol) |
| --- | --- | --- |
| 1 | C4-C5-C6-O7 158°; C5-C6-O7-H16 174°; C5-C6-C8-F9 -178° | 0.00 |
| 2 | C4-C5-C6-O7 156°; C5-C6-O7-H16 174°; C5-C6-C8-F9 -178° | 0.05 |
| 3 | C4-C5-C6-O7 131°; C5-C6-O7-H16 70°; C5-C6-C8-F9 -63° | 5.92 |
| 4 | C4-C5-C6-O7 30°; C5-C6-O7-H16 -39°; C5-C6-C8-F9 62° | 8.50 |
| 5 | C4-C5-C6-O7 119°; C5-C6-O7-H16 -54°; C5-C6-C8-F9 65° | 8.59 |

CC#C/C=C\[C@@H](O)COC

| conformer | shape | ΔE (kJ/mol) |
| --- | --- | --- |
| 1 | C4-C5-C6-O7 156°; C5-C6-O7-H17 168°; C5-C6-C8-O9 -177°; C6-C8-O9-C10 175°; hydrogen bond O7-H···O9 2.24 Å | 0.00 |
| 2 | C4-C5-C6-O7 154°; C5-C6-O7-H17 158°; C5-C6-C8-O9 -172°; C6-C8-O9-C10 -80°; hydrogen bond O7-H···O9 2.22 Å | 3.10 |
| 3 | C4-C5-C6-O7 133°; C5-C6-O7-H17 78°; C5-C6-C8-O9 -65°; C6-C8-O9-C10 -177°; hydrogen bond O7-H···O9 2.25 Å | 4.77 |
| 4 | C4-C5-C6-O7 115°; C5-C6-O7-H17 -54°; C5-C6-C8-O9 66°; C6-C8-O9-C10 -179° | 10.81 |
| 5 | C4-C5-C6-O7 120°; C5-C6-O7-H17 -51°; C5-C6-C8-O9 -50°; C6-C8-O9-C10 -177° | 12.04 |

CC#C/C=C\[C@@H](O)N(C)C

| conformer | shape | ΔE (kJ/mol) |
| --- | --- | --- |
| 1 | C4-C5-C6-O7 139°; C5-C6-O7-H17 171°; C5-C6-N8-C9 76° | 0.00 |
| 2 | C4-C5-C6-O7 -24°; C5-C6-O7-H17 37°; C5-C6-N8-C9 166° | 1.98 |
| 3 | C4-C5-C6-O7 -25°; C5-C6-O7-H17 37°; C5-C6-N8-C9 -69° | 2.00 |
| 4 | C4-C5-C6-O7 120°; C5-C6-O7-H17 70°; C5-C6-N8-C9 176° | 5.40 |
| 5 | C4-C5-C6-O7 110°; C5-C6-O7-H17 -57°; C5-C6-N8-C9 -66° | 8.38 |